Tautomeric equilibria (calculated, isolated molecules, 298.15 K, ±2 kJ/mol)

tautomer A: tautomer B; ΔH (A to B) (kJ/mol); ΔG (A to B) (kJ/mol)
- NC(=O)COC(=O)CCl: NC(O)=COC(=O)CCl; 102; 101
- NC(=O)COC(=O)CCl: N=C(O)COC(O)=CCl; 146; 150
- NC(=O)COC(=O)CCl: NC(=O)COC(O)=CCl; 91; 92
- NC(=O)COC(=O)CCl: N=C(O)COC(=O)CCl; 52; 53
- CC(=O)NCNC(=O)CC1CC1: CC(O)=NCNC(O)=CC1CC1; 159; 163
- CC(=O)NCNC(=O)CC1CC1: CC(=O)NCNC(O)=CC1CC1; 101; 102
- CC(=O)NCNC(=O)CC1CC1: CC(O)=NCN=C(O)CC1CC1; 117; 119
- CC(=O)NCNC(=O)CC1CC1: C=C(O)NCN=C(O)CC1CC1; 168; 173
- CC(=O)OCOC(=O)CC(C)C: C=C(O)OCOC(O)=CC(C)C; 213; 214
- CC(=O)OCOC(=O)CC(C)C: CC(=O)OCOC(O)=CC(C)C; 101; 103
- CC(=O)OCOC(=O)CC(C)C: C=C(O)OCOC(=O)CC(C)C; 105; 108
- CC(=O)CC=NC(=O)Cc1ccncc1: C=C(O)C=CNC(O)=Cc1ccncc1; 83; 86
- CC(=O)CC=NC(=O)Cc1ccncc1: C=C(O)CC=NC(O)=Cc1ccncc1; 92; 96
- CC(=O)CC=NC(=O)Cc1ccncc1: CC(=O)CC=NC(O)=Cc1ccncc1; 49; 47
- CC(=O)CC=NC(=O)Cc1ccncc1: CC(=O)C=CNC(=O)Cc1ccncc1; -38; -39
- CC(C)CC(C(=O)NCBr)[N+](=O)[O-]: CC(C)CC(C(O)=NCBr)[N+](=O)[O-]; 58; 58
- CC(C)CC(C(=O)NCBr)[N+](=O)[O-]: CC(C)CC(C(=O)NCBr)=[N+]([O-])O; 23; 24
- CC(C)CC(C(=O)NCBr)[N+](=O)[O-]: CC(C)CC(=C(O)NCBr)[N+](=O)[O-]; 35; 40
- CC(C)CC(C(=O)NCBr)[N+](=O)[O-]: CC(C)CC(C(O)=NCBr)=[N+]([O-])O; 78; 78
- COC(CC1CCC1)=NC[N+](=O)[O-]: COC(CC1CCC1)=NC=[N+]([O-])O; 36; 36
- NCN1CCC(C(N)=O)CC1: N=C(O)C1CCN(CN)CC1; 49; 53
- NCN1CCC(C(N)=O)CC1: NCN1CCC(=C(N)O)CC1; 101; 104
- CC(=O)NCOC(=O)CCl: C=C(O)NCOC(O)=CCl; 205; 208
- CC(=O)NCOC(=O)CCl: C=C(O)NCOC(=O)CCl; 98; 102
- CC(=O)NCOC(=O)CCl: CC(O)=NCOC(O)=CCl; 153; 158
- CC(=O)NCOC(=O)CCl: CC(=O)NCOC(O)=CCl; 95; 99